## Reaction enthalpies from bond strengths (computed, gas phase, 298.15 K, bond dissociation enthalpies in kJ/mol, ±2 kJ/mol)

CN(CC=O)C(=O)CS(C)(=O)=O + C -> CN(C)C(=O)CS(C)(=O)=O + CC=O
Broken: N-C in CN(CC=O)C(=O)CS(C)(=O)=O 348.4, C-H in C 438.0
Formed: N-C in CN(C)C(=O)CS(C)(=O)=O 375.3, C-H in CC=O 398.6
ΔH = 786.4 - 773.9 = 12.5 kJ/mol

CN(CCC#N)C(=O)Cc1ccc([N+](=O)[O-])cc1 + O -> CN(CCO)C(=O)Cc1ccc([N+](=O)[O-])cc1 + C#N
Broken: C-C in CN(CCC#N)C(=O)Cc1ccc([N+](=O)[O-])cc1 511.3, O-H in O 496.4
Formed: C-O in CN(CCO)C(=O)Cc1ccc([N+](=O)[O-])cc1 402.8, C-H in C#N 528.3
ΔH = 1007.7 - 931.1 = 76.6 kJ/mol

CN(CCCO)C(=O)CC(C)(C)C + S -> CN(CCCO)C(=O)CS + CC(C)C
Broken: C-C in CN(CCCO)C(=O)CC(C)(C)C 329.7, S-H in S 380.5
Formed: C-S in CN(CCCO)C(=O)CS 288.7, C-H in CC(C)C 404.9
ΔH = 710.2 - 693.6 = 16.6 kJ/mol

CN(CCN)C(=O)CC(N)=O + O -> CN(CCN)C(=O)CC(=O)O + N
Broken: C-N in CN(CCN)C(=O)CC(N)=O 435.4, O-H in O 496.4
Formed: C-O in CN(CCN)C(=O)CC(=O)O 470.3, N-H in N 448.6
ΔH = 931.8 - 918.9 = 12.9 kJ/mol